**Isomers (calculated, gas phase, 298.15 K)**

C14H10N6O2 (±1.3 kJ/mol)

isomer	enthalpy above the lowest of these (kJ/mol)
C=Cc1cc(/C=C/c2nnno2)ccc1/N=N/c1cnoc1	0.0
C=Cc1cc(/C=C\c2nnno2)ccc1/N=N/c1cnoc1	15.0

C16H16N2 (±3 kJ/mol)

isomer	enthalpy above the lowest of these (kJ/mol)
CC(C)c1ccc2nc(-c3ccccc3)[nH]c2c1	0.0
CCc1nc2ccc(Cc3ccccc3)cc2[nH]1	11.6
CNc1cc(Cc2ccccc2)c2[nH]ccc2c1	65.3
Cc1ccc([C@H](N)Cc2ccc(C#N)cc2)cc1	70.3
Nc1ccc(/C=C(/c2ccncc2)C2CC2)cc1	196.3

C8H10FNOSi (±0.9 kJ/mol)

isomer	enthalpy above the lowest of these (kJ/mol)
O/N=C(\[SiH3])Cc1ccc(F)cc1	0.0
O/N=C(/[SiH3])Cc1ccc(F)cc1	4.2

C6H9BrO2 (±0.8 kJ/mol)

isomer	enthalpy above the lowest of these (kJ/mol)
COCC(=O)/C=C/CBr	0.0
COCC(=O)/C=C\CBr	5.1